**Geometry, computed (isolated molecules, Å, at the energy minimum)**

**CN(C)c1cc(Cl)cc(C(=O)O)c1, C9H10ClNO2**

Rotational constants (GHz): 0.698, 0.590, 0.322

23
C9H10ClNO2
H 2.3454 1.9792 1.6559
O 3.3300 -1.4882 0.0345
Cl -0.0558 3.4921 1.9045
C 0.2457 1.9434 1.1878
C -2.8968 0.0129 -0.8008
H -0.8017 -2.5825 -0.8410
C -0.8170 1.2675 0.6092
H -2.7480 0.8515 -1.4906
H -3.6080 -0.6785 -1.2422
C 0.6900 -0.5106 0.0154
H -1.7899 1.7304 0.6255
H 0.9240 -1.4590 -0.4399
H -2.2918 -2.2730 -1.7153
H -0.7782 -1.5301 -2.2655
C 1.5333 1.4336 1.2054
H 4.8554 -0.1622 1.0373
C 3.0815 -0.4262 0.5477
C -1.3602 -1.8235 -1.3848
H -3.3377 0.3961 0.1181
C -0.6144 0.0065 0.0202
O 4.0304 0.3282 1.1370
C 1.7327 0.1939 0.6030
N -1.6688 -0.7017 -0.5215

**CN(C)c1cc(S(C)(=O)=O)cc(S(C)(=O)=O)c1, C10H15NO4S2**

Rotational constants (GHz): 0.431, 0.307, 0.196

32
C10H15NO4S2
C 0.8242 3.8880 -0.2342
O -1.4649 -1.7039 3.1089
H -0.0433 3.8082 -0.8829
C -0.0709 -0.3121 1.4153
H -1.3177 -1.8646 0.6907
H -1.4589 -1.6199 -3.9738
H 0.5366 0.7478 -2.2201
S -0.3559 -0.7952 3.0935
H -2.9275 -1.9238 -1.1645
C -0.9998 -0.9016 -3.3020
C 0.9259 1.1234 -0.1717
O 2.1776 2.5160 -1.9735
H -2.3804 -2.8884 -2.5465
C -0.4646 -0.7054 -0.9438
C 0.3414 0.4175 -1.2121
H 0.9766 -2.0216 4.5353
N -1.0172 -1.4458 -1.9595
O -0.3704 0.3898 3.8979
H 1.1763 -2.5669 2.8434
C 0.7460 0.7819 1.1624
S 1.9142 2.5377 -0.5644
C -2.0591 -2.3983 -1.6330
H 1.9649 -1.0545 3.4022
H -1.5439 0.0460 -3.3767
H 0.5392 3.8646 0.8139
H 1.2059 1.3450 1.9612
H -1.6820 -3.1655 -0.9587
H 1.3898 4.7900 -0.4573
C -0.6760 -1.0457 0.4061
H 0.0231 -0.7389 -3.6377
O 2.9894 2.6021 0.3800
C 1.1014 -1.7062 3.5016